Computed geometry (gas phase, Å, at the energy minimum):

24
C6H14O3S
H -1.267 1.118 -1.484
H -1.453 -0.552 0.335
H -2.226 2.987 -0.132
C 0.349 2.243 -0.647
H 2.262 -1.291 -0.702
O 1.738 -0.496 -0.481
C -0.526 0.008 0.179
H 1.669 -1.738 1.761
H -0.047 -1.980 2.243
C -0.869 1.340 -0.493
H 0.058 3.192 -1.097
S 0.375 -2.663 -0.006
O -0.007 -0.960 -1.924
H 1.114 1.785 -1.269
C 0.807 -2.398 1.713
H 1.051 -3.378 2.117
H 0.792 2.455 0.328
C 0.417 -0.882 -0.597
H 0.608 -1.534 -2.396
H -1.593 2.246 1.335
H -0.081 0.197 1.157
C -1.950 2.037 0.324
O 1.627 -3.164 -0.667
H -2.849 1.426 0.404

Structure: CC(C)CC(O)(O)[S@](C)=O

31
C11H15NO4
H 2.289 0.215 -2.688
C 1.700 -0.569 -2.213
H -1.589 0.319 -1.636
O -3.005 4.240 0.650
H 3.833 0.313 -0.778
C -1.042 -0.253 0.354
H -2.483 2.543 -0.940
C -1.020 0.127 1.697
H -0.498 -2.714 -1.593
H -0.623 -0.555 2.435
C -0.448 -1.594 -0.033
C -2.068 1.855 -0.221
H -1.802 -2.660 0.831
N -2.556 3.514 1.524
H 1.329 -1.529 1.107
H 2.091 -1.530 -2.557
C 3.281 -0.485 -0.283
H 3.393 -0.359 0.794
H -1.507 1.674 3.122
C 1.078 -1.582 0.046
O -0.930 -1.901 -1.317
C -1.513 1.361 2.090
O -0.844 -2.598 0.879
H 0.672 -0.482 -2.557
C -1.567 0.616 -0.600
H 3.744 -1.434 -0.561
C -2.029 2.205 1.118
H 1.385 0.490 -0.381
H 1.429 -2.559 -0.306
O -2.513 3.798 2.712
C 1.812 -0.466 -0.696

Structure: CC(C)CC(O)(O)c1ccc([N+](=O)[O-])cc1

12
C2H7NO2
O -0.436 -0.751 -1.314
N -0.925 -0.438 0.907
H -0.867 -1.584 -1.104
H 1.262 1.190 -1.170
O 1.234 -0.933 0.302
H -1.770 0.056 0.654
H -0.354 1.758 -0.720
H 0.941 -1.781 0.647
C 0.086 -0.247 -0.116
H -0.597 -0.070 1.790
H 0.920 1.619 0.514
C 0.506 1.180 -0.390

Structure: CC(N)(O)O

10
C2H5BrO2
O -1.232 0.598 0.548
O 0.142 0.676 -1.309
H -0.603 -1.682 -0.517
C -0.013 0.272 -0.004
H 0.108 -1.543 1.104
C 0.183 -1.214 0.074
H 1.152 -1.480 -0.334
H -1.277 1.546 0.699
Br 1.406 1.192 1.092
H 0.134 1.636 -1.353

Structure: CC(O)(O)Br

11
C3H5NO2
H 0.460 -1.539 -0.982
H 0.362 -1.668 0.788
C -0.078 -1.215 -0.096
O -0.624 0.810 -1.135
H -1.120 -1.518 -0.187
C -0.031 0.293 0.022
N 2.473 1.125 0.173
C 1.375 0.768 0.133
H -1.556 0.408 1.180
O -0.663 0.766 1.180
H -0.598 1.770 -1.078

Structure: CC(O)(O)C#N

13
C3H6O4
O -0.277 -0.842 -1.471
O -1.450 1.424 -0.790
H -0.909 -0.221 -1.858
H 1.560 0.562 -1.479
O 1.537 0.266 -0.565
C 0.238 -0.235 -0.330
C 0.331 -1.229 0.800
H -0.663 -1.563 1.088
H -1.008 2.252 1.298
H 0.829 -0.780 1.654
H 0.908 -2.080 0.447
O -0.438 1.477 1.209
C -0.657 0.969 -0.003

Structure: CC(O)(O)C(=O)O